# Bond dissociation enthalpy by substituent, computed (gas phase, 298.15 K, from a machine-learned potential, ±0.5 kcal/mol)

| substituent | molecule | product | bond dissociation enthalpy (kcal/mol) |
| --- | --- | --- | --- |
| methoxycarbonyl | COC(=O)c1cccc(N)n1 | COC(=O)c1cc[c]c(N)n1 + [H] | 113.1 |
| tert-butyl | CC(C)(C)c1cccc(N)n1 | CC(C)(C)c1cc[c]c(N)n1 + [H] | 113.2 |
| aminomethyl | NCc1cccc(N)n1 | NCc1cc[c]c(N)n1 + [H] | 113.3 |
| phenyl | Nc1cccc(-c2ccccc2)n1 | Nc1[c]ccc(-c2ccccc2)n1 + [H] | 113.4 |
| cyano | N#Cc1cccc(N)n1 | N#Cc1cc[c]c(N)n1 + [H] | 113.5 |
| chloro | Nc1cccc(Cl)n1 | Nc1[c]ccc(Cl)n1 + [H] | 114.1 |
| amino | Nc1cccc(N)n1 | Nc1[c]ccc(N)n1 + [H] | 114.5 |
| fluoro | Nc1cccc(F)n1 | Nc1[c]ccc(F)n1 + [H] | 114.7 |

| substituent | molecule | product | bond dissociation enthalpy (kcal/mol) |
| --- | --- | --- | --- |
| phenyl | O=C(CB(O)O)NCc1ccccc1 | O=C([CH]B(O)O)NCc1ccccc1 + [H] | 93.7 |
| methoxymethyl | COCCNC(=O)CB(O)O | COCCNC(=O)[CH]B(O)O + [H] | 93.7 |
| mercapto | O=C(CB(O)O)NCS | O=C([CH]B(O)O)NCS + [H] | 93.8 |
| 2-thienyl | O=C(CB(O)O)NCc1cccs1 | O=C([CH]B(O)O)NCc1cccs1 + [H] | 93.8 |
| fluoromethyl | O=C(CB(O)O)NCCF | O=C([CH]B(O)O)NCCF + [H] | 93.9 |
| 4-nitrophenyl | O=C(CB(O)O)NCc1ccc([N+](=O)[O-])cc1 | O=C([CH]B(O)O)NCc1ccc([N+](=O)[O-])cc1 + [H] | 93.9 |
| H | CNC(=O)CB(O)O | CNC(=O)[CH]B(O)O + [H] | 96.3 |

| substituent | molecule | product | bond dissociation enthalpy (kcal/mol) |
| --- | --- | --- | --- |
| phenyl | c1ccc(-c2ccc(C3CC3)nn2)cc1 | [c]1cc(-c2ccccc2)nnc1C1CC1 + [H] | 109.7 |
| methyl | Cc1ccc(C2CC2)nn1 | Cc1c[c]c(C2CC2)nn1 + [H] | 110.7 |
| aminomethyl | NCc1ccc(C2CC2)nn1 | NCc1c[c]c(C2CC2)nn1 + [H] | 110.9 |
| H | c1cnnc(C2CC2)c1 | [c]1ccnnc1C1CC1 + [H] | 111.0 |
| acetyl | CC(=O)c1ccc(C2CC2)nn1 | CC(=O)c1c[c]c(C2CC2)nn1 + [H] | 111.3 |
| carbamoyl | NC(=O)c1ccc(C2CC2)nn1 | NC(=O)c1c[c]c(C2CC2)nn1 + [H] | 111.7 |
| fluoro | Fc1ccc(C2CC2)nn1 | Fc1c[c]c(C2CC2)nn1 + [H] | 111.8 |
| methylsulfonyl | CS(=O)(=O)c1ccc(C2CC2)nn1 | CS(=O)(=O)c1c[c]c(C2CC2)nn1 + [H] | 112.0 |